## Calculated tautomeric equilibria (gas phase, 298.15 K, machine-learned potential, ±0.02 eV)

tautomer A: tautomer B; ΔH (A to B) (eV); ΔG (A to B) (eV)
O=C(CC(F)(F)F)OCc1ccccc1: OC(=CC(F)(F)F)OCc1ccccc1; 0.999; 1.010
C=CCC(=O)C=C(O)OC(F)(F)F: CC=CC(=O)C=C(O)OC(F)(F)F; -0.200; -0.201
C=CCC(=O)C=C(O)OC(F)(F)F: CC=CC(=O)CC(=O)OC(F)(F)F; -0.436; -0.464
C=CCC(=O)C=C(O)OC(F)(F)F: C=CC=C(O)CC(=O)OC(F)(F)F; -0.069; -0.073
C=CCC(=O)C=C(O)OC(F)(F)F: C=CC=C(O)C=C(O)OC(F)(F)F; 0.648; 0.625